Conformers of NC/C=C\n1nnc(/C=N\O)n1, calculated (isolated molecules, atoms numbered as in the SMILES, hydrogens last, ±0.1 kcal/mol):

{"conformer": "1", "shape": "H13-N1-C2-C3 69°; N1-C2-C3-C4 -78°; C3-C4-N5-N6 -169°; N7-C8-C9-N10 -178°; C9-N10-O11-H20 -180°", "relative_energy_kcal_per_mol": 0.00}
{"conformer": "2", "shape": "H13-N1-C2-C3 -165°; N1-C2-C3-C4 -87°; C3-C4-N5-N6 -162°; N7-C8-C9-N10 -178°; C9-N10-O11-H20 179°", "relative_energy_kcal_per_mol": 0.39}
{"conformer": "3", "shape": "H13-N1-C2-C3 53°; N1-C2-C3-C4 84°; C3-C4-N5-N6 -21°; N7-C8-C9-N10 -180°; C9-N10-O11-H20 180°", "relative_energy_kcal_per_mol": 1.29}
{"conformer": "4", "shape": "H13-N1-C2-C3 72°; N1-C2-C3-C4 -160°; C3-C4-N5-N6 -17°; N7-C8-C9-N10 -178°; C9-N10-O11-H20 180°", "relative_energy_kcal_per_mol": 1.36}
{"conformer": "5", "shape": "H13-N1-C2-C3 -171°; N1-C2-C3-C4 -159°; C3-C4-N5-N6 166°; N7-C8-C9-N10 179°; C9-N10-O11-H20 -1°; hydrogen bond O11-H···N12 1.86 Å", "relative_energy_kcal_per_mol": 1.49}